Calculated conformers of C=C[C@@H](OC/C=C\OC)c1ccc(Cl)cc1 (gas phase, atoms numbered as in the SMILES, hydrogens last, ±0.004 eV):

| conformer | shape | ΔE (eV) |
| --- | --- | --- |
| 1 | C1-C2-C3-O4 1°; C2-C3-O4-C5 -166°; C3-O4-C5-C6 74°; O4-C5-C6-C7 -110°; C6-C7-O8-C9 -169° | 0.000 |
| 2 | C1-C2-C3-O4 0°; C2-C3-O4-C5 -163°; C3-O4-C5-C6 -84°; O4-C5-C6-C7 117°; C6-C7-O8-C9 -173° | 0.030 |
| 3 | C1-C2-C3-O4 0°; C2-C3-O4-C5 -170°; C3-O4-C5-C6 180°; O4-C5-C6-C7 128°; C6-C7-O8-C9 -168° | 0.047 |
| 4 | C1-C2-C3-O4 -1°; C2-C3-O4-C5 -169°; C3-O4-C5-C6 -179°; O4-C5-C6-C7 -127°; C6-C7-O8-C9 161° | 0.052 |